**Computed electron affinities of radicals (isolated molecules, 298.15 K, from a machine-learned potential, ±0.5 kcal/mol)**

radical: anion, electron affinity (kcal/mol)
[NH]Nc1n[nH]c(F)n1: [NH-]Nc1n[nH]c(F)n1, 12.2
[NH]Cc1ccc2cc(O)oc2c1: [NH-]Cc1ccc2cc(O)oc2c1, 25.1
N[N]c1n[nH]c(F)n1: N[N-]c1n[nH]c(F)n1, 28.1
COc1cccc(C(=O)[CH]N(C)C)c1: COc1cccc(C(=O)[CH-]N(C)C)c1, 33.1
OCC1CCCC(O)[N]1: OCC1CCCC(O)[N-]1, 39.3
C#CCC(=O)N[O]: C#CCC(=O)N[O-], 42.6
C=CC=C([O])CC=C: C=CC=C([O-])CC=C, 44.9
C#CCNC(=O)N[CH]C#N: C#CCNC(=O)N[CH-]C#N, 45.6
CC1OCCC1CC[O]: CC1OCCC1CC[O-], 48.0
[O]CC1CCCC(O)N1: [O-]CC1CCCC(O)N1, 50.6
O=C[CH]CCOC(F)(F)F: O=C[CH-]CCOC(F)(F)F, 51.8
C#C[CH]C(=O)NO: C#C[CH-]C(=O)NO, 53.7
NCc1ccc2cc([O])oc2c1: NCc1ccc2cc([O-])oc2c1, 55.0
[O]C1CCCC(CO)N1: [O-]C1CCCC(CO)N1, 57.3
C#CCC(=O)[N]O: C#CCC(=O)[N-]O, 60.1
NNC1=N[N]C(F)=N1: NNc1n[n-]c(F)n1, 67.6
C#CC[N]C(=O)NCC#N: C#CC[N-]C(=O)NCC#N, 73.6
C#CCNC(=O)[N]CC#N: C#CCNC(=O)[N-]CC#N, 75.0
[C]#CCC(=O)NO: [C-]#CCC(=O)NO, 84.2
[C]#CCNC(=O)NCC#N: [C-]#CCNC(=O)NCC#N, 89.4